## Enthalpies of isomers (computed, gas phase, 298.15 K, ±0.9 kJ/mol)

### C11H21NO

isomer,relative enthalpy (kJ/mol)
CC(=O)N[C@H]1CCC[C@@H]1C(C)(C)C,0.0
CC(=O)N[C@H]1CCC[C@H]1C(C)(C)C,11.9

### C11H16O

isomer,relative enthalpy (kJ/mol)
C=CC/C=C\O[C@H](C=C)C1CC1,0.0
C=CC/C=C/O[C@H](C=C)C1CC1,0.9

### C6H10N2O4

isomer,relative enthalpy (kJ/mol)
CC(=O)N[C@H](N[C@H]1CO1)C(=O)O,0.0
CC(=O)N[C@H](N[C@@H]1CO1)C(=O)O,8.6